Enthalpies of isomers, calculated (isolated molecules, 298.15 K)

**C12H18Si (±1 kJ/mol)**

| isomer | enthalpy above the lowest of these (kJ/mol) |
| --- | --- |
| [SiH3][C@@H]1CC[C@@H](c2ccccc2)CC1 | 0 |
| [SiH3][C@@H]1CC[C@H](c2ccccc2)CC1 | 5 |

**C6H7NO3 (±0.8 kJ/mol)**

| isomer | enthalpy above the lowest of these (kJ/mol) |
| --- | --- |
| N#CCOC(=O)/C=C/CO | 0 |
| N#CCOC(=O)/C=C\CO | 5 |

**C5H11FN2O (±1.7 kJ/mol)**

| isomer | enthalpy above the lowest of these (kJ/mol) |
| --- | --- |
| CN(CF)C(=O)CCN | 0 |
| CN(CCF)C(=O)CN | 17 |
| CN(CCN)C(=O)CF | 33 |
| CN(C)CN(C=O)CF | 49 |
| NCN1CCO[C@H](F)C1 | 67 |
| CO/C(CCF)=N/CN | 83 |
| CN(C)CC(=N)OCF | 91 |
| CN(C)COC(=N)CF | 92 |
| C[C@]1(NO)CNC[C@@H]1F | 182 |
| CON1CCN(F)CC1 | 387 |